Bond dissociation enthalpy by substituent, computed (gas phase, 298.15 K, ±2 kJ/mol):

substituent	molecule	product	bond dissociation enthalpy (kJ/mol)
hydroxymethyl	O=C(NCO)OCCO	O=C(NCO)O[CH]CO + [H]	414
methylthio	CSCOC(=O)NCO	CS[CH]OC(=O)NCO + [H]	407
carbamoyl	NC(=O)COC(=O)NCO	NC(=O)[CH]OC(=O)NCO + [H]	389
formyl	O=CCOC(=O)NCO	O=C[CH]OC(=O)NCO + [H]	369
H	COC(=O)NCO	[CH2]OC(=O)NCO + [H]	416
acetyl	CC(=O)COC(=O)NCO	CC(=O)[CH]OC(=O)NCO + [H]	383
vinyl	C=CCOC(=O)NCO	C=C[CH]OC(=O)NCO + [H]	348
methyl	CCOC(=O)NCO	C[CH]OC(=O)NCO + [H]	410
phenyl	O=C(NCO)OCc1ccccc1	O=C(NCO)O[CH]c1ccccc1 + [H]	370
methoxy	COCOC(=O)NCO	CO[CH]OC(=O)NCO + [H]	410
ethyl	CCCOC(=O)NCO	CC[CH]OC(=O)NCO + [H]	411
tert-butyl	CC(C)(C)COC(=O)NCO	CC(C)(C)[CH]OC(=O)NCO + [H]	414
methoxycarbonyl	COC(=O)COC(=O)NCO	COC(=O)[CH]OC(=O)NCO + [H]	388
isopropyl	CC(C)COC(=O)NCO	CC(C)[CH]OC(=O)NCO + [H]	413
acetamido	CC(=O)NCOC(=O)NCO	CC(=O)N[CH]OC(=O)NCO + [H]	414
trifluoromethyl	O=C(NCO)OCC(F)(F)F	O=C(NCO)O[CH]C(F)(F)F + [H]	418
chloro	O=C(NCO)OCCl	O=C(NCO)O[CH]Cl + [H]	406
dimethylamino	CN(C)COC(=O)NCO	CN(C)[CH]OC(=O)NCO + [H]	403
mercapto	O=C(NCO)OCS	O=C(NCO)O[CH]S + [H]	406
ethynyl	C#CCOC(=O)NCO	C#C[CH]OC(=O)NCO + [H]	365